# Bond strengths (computed, isolated molecules, 298.15 K, ±1.9 kJ/mol)

## SC1CCCC(S)C1

bond,radicals formed,bond dissociation enthalpy (kJ/mol)
C-S,[SH] + SC1C[CH]CCC1,311
S-H,[S]C1CCCC(S)C1 + [H],364
C-H,S[C]1CCCC(S)C1 + [H],388
C-H,SC1[CH]CCC(S)C1 + [H],412
C-H,SC1C[CH]CC(S)C1 + [H],413
C-H,SC1[CH]C(S)CCC1 + [H],418

## O=Cc1nc(F)c[nH]1

bond,radicals formed,bond dissociation enthalpy (kJ/mol)
C-C,[CH]=O + Fc1c[nH][c]n1,446
C-F,O=Cc1n[c]c[nH]1 + [F],541
C-H,O=[C]c1nc(F)c[nH]1 + [H],395
C-H,O=Cc1nc(F)[c][nH]1 + [H],512
N-H,O=CC1=NC(F)=C[N]1 + [H],408